Computed reaction enthalpies from bond strengths (isolated molecules, 298.15 K, bond dissociation enthalpies in kJ/mol, ±2 kJ/mol)

C#Cc1c[nH]c2cc(C(F)(F)F)ccc12 + water, O → hydroxyacetylene, C#CO + FC(F)(F)c1ccc2cc[nH]c2c1
Broken: C-C in C#Cc1c[nH]c2cc(C(F)(F)F)ccc12 620, O-H in water, O 496
Formed: C-O in hydroxyacetylene, C#CO 512, C-H in FC(F)(F)c1ccc2cc[nH]c2c1 502
ΔH = 1116 - 1014 = 102 kJ/mol

CC(=O)CNC(=O)CCO + hydrogen bromide, Br → CC(=O)Br + CNC(=O)CCO
Broken: C-C in CC(=O)CNC(=O)CCO 332, Br-H in hydrogen bromide, Br 365
Formed: C-Br in CC(=O)Br 290, C-H in CNC(=O)CCO 393
ΔH = 697 - 683 = 14 kJ/mol